## Calculated acidities of O=C(CC(F)(F)F)OCCO (gas phase, 298.15 K, from a machine-learned potential, ±2 kJ/mol)

| ion formed | atom | deprotonation enthalpy (kJ/mol) |
| --- | --- | --- |
| O=C([CH-]C(F)(F)F)OCCO | C | 1432 |
| O=C(CC(F)(F)F)OCC[O-] | O | 1502 |